# Calculated heats of reaction (gas phase, 298.15 K, from a machine-learned potential, ±3 kJ/mol)

| reaction | type | reaction enthalpy (kJ/mol) | Gibbs energy of reaction (kJ/mol) |
| --- | --- | --- | --- |
| CC(C)N1CCC(O)C1 → CC(C)N1C=CCC1 + O (water) | loss of water | 32.4 | -15.4 |
| CC(C)N1CCC(O)C1 + ClCl (chlorine) → CC(C)(Cl)N1CCC(O)C1 + Cl (hydrogen chloride) | chlorination of a saturated carbon | -156.1 | -152.4 |
| CC(C)N1CCC(O)C1 → CC(C)N1CC=CC1 + O (water) | loss of water | 47.8 | 1.2 |
| CC(C)N1CCC(O)C1 + C (methane) → CC (ethane) + CCN1CCC(O)C1 | exchange of groups with methane | 19.6 | 15.1 |
| CC(=O)NCN=CCC(=O)O + [H][H] (hydrogen) → CC(=O)NCNCCC(=O)O | hydrogenation of the C=N bond | -99.5 | -61.7 |
| CC(=O)NCN=CCC(=O)O + CN (methylamine) → CNC(=O)CC=NCNC(C)=O + O (water) | condensation of the acid with methylamine | -31.3 | -26.8 |
| CC(=O)NCN=CCC(=O)O + ClCl (chlorine) → O=C(O)CC=NCNC(=O)CCl + Cl (hydrogen chloride) | chlorination of a saturated carbon | -109.5 | -103.8 |
| CC(=O)NCN=CCC(=O)O + ClCl (chlorine) → CC(=O)NCN=CC(Cl)C(=O)O + Cl (hydrogen chloride) | chlorination of a saturated carbon | -91.4 | -89.7 |
| C=Cc1cccc(OCSC)c1 + O (water) → CSCOc1cccc(C(C)O)c1 | addition of water to the C=C bond | -40.5 | 6.9 |
| C=Cc1cccc(OCSC)c1 + Cl (hydrogen chloride) → CSCOc1cccc(CCCl)c1 | addition of hydrogen chloride to the C=C bond | -54.5 | -9.9 |
| C=Cc1cccc(OCSC)c1 + C (methane) → C=C (ethylene) + CSCOc1cccc(C)c1 | exchange of groups with methane | 29.7 | 23.3 |
| C=Cc1cccc(OCSC)c1 + ClCl (chlorine) → C=Cc1cccc(OCSCCl)c1 + Cl (hydrogen chloride) | chlorination of a saturated carbon | -113.6 | -109.1 |
| CN=CCCF + [H][H] (hydrogen) → CNCCCF | hydrogenation of the C=N bond | -86.1 | -48.8 |
| CN=CCCF + ClCl (chlorine) → CN=CC(Cl)CF + Cl (hydrogen chloride) | chlorination of a saturated carbon | -119.6 | -116.6 |
| CN=CCCF + C (methane) → CC=NC + CCF | exchange of groups with methane | 3.7 | -3.6 |
| CN=CCCF + ClCl (chlorine) → FCCC=NCCl + Cl (hydrogen chloride) | chlorination of a saturated carbon | -120.2 | -118.4 |
| COCOC(=O)C(N)OC + C (methane) → COCN + COCOC(C)=O | exchange of groups with methane | 6.6 | -6.2 |
| COCOC(=O)C(N)OC + ClCl (chlorine) → COCOC(=O)C(N)OCCl + Cl (hydrogen chloride) | chlorination of a saturated carbon | -134.0 | -129.1 |
| COCOC(=O)C(N)OC + O (water) → COC(N)C(=O)O + COCO | hydrolysis of the C(=O)-O bond | 3.6 | -2.4 |
| COCOC(=O)C(N)OC + ClCl (chlorine) → COCOC(=O)C(N)(Cl)OC + Cl (hydrogen chloride) | chlorination of a saturated carbon | -136.1 | -131.6 |
| O=C(NO)NO + O (water) → NO (hydroxylamine) + O=C(O)NO | hydrolysis of the C(=O)-N bond | 12.4 | 6.2 |